Enthalpies of isomers (calculated, isolated molecules, 298.15 K)

**C11H13FO2 (±3 kJ/mol)**

isomer: ΔH relative to the lowest isomer listed (kJ/mol)
CC(C)OC(=O)Cc1ccc(F)cc1: 0
OCC/C=C\[C@H](O)c1ccc(F)cc1: 131

**C10H9NO4 (±1 kJ/mol)**

O=C1NC(=O)[C@H](c2ccco2)[C@H]1[C@H]1CO1: 0
O=C1NC(=O)[C@H](c2ccco2)[C@H]1[C@@H]1CO1: 3
O=C1NC(=O)[C@H](c2ccco2)[C@@H]1[C@H]1CO1: 7
O=C1NC(=O)[C@H](c2ccco2)[C@@H]1[C@@H]1CO1: 9

**C7H13ClNP (±0.8 kJ/mol)**

C=C[C@H](Cl)N/C=C\P(C)C: 0
C=C[C@H](Cl)N/C=C/P(C)C: 3

**C16H19N5O2 (±4 kJ/mol)**

O=C(Nc1cccnc1Oc1ccncn1)[C@H]1CCCCNC1: 0
C#CN(C(=O)c1ncc2c(n1)[C@](C)(NN)CO2)[C@]12CCC[C@H]1C2: 369